Calculated geometry (isolated molecules, Å, at the energy minimum):

24
C9H11FO2S
O -3.0944 0.0668 -1.0655
H -0.7688 0.2204 -1.9380
C -0.9090 -0.6949 -1.3503
C 1.0489 -0.0638 0.0974
O -1.3666 -1.7392 -2.1865
C 1.0498 -0.1785 1.4870
C 2.1744 2.0770 0.3071
C 0.4263 -1.1251 -0.7691
H 0.2805 -2.0429 -0.2009
C 1.6036 0.8131 2.2910
H 0.6107 -1.0537 1.9470
H -2.2134 -1.4524 -2.5429
H 1.0796 -1.3597 -1.6100
F 2.6936 2.8867 2.4485
S -2.3675 -1.7127 0.8157
H -1.6109 0.4531 0.3360
C -1.9705 -0.3510 -0.3098
H -3.8652 0.0328 -0.4942
C 1.6184 1.0736 -0.4774
H 2.6224 2.9576 -0.1284
H -2.4486 -2.6373 -0.1507
H 1.6371 1.1749 -1.5550
H 1.6152 0.7310 3.3676
C 2.1543 1.9243 1.6815
SMILES: O[C@H](Cc1ccc(F)cc1)[C@@H](O)S

19
C4H10F2O2Si
H -3.5569 -0.7514 -0.1288
H -2.0864 -0.0913 -1.9291
H 0.2934 2.0317 1.4194
C 2.5141 -0.2306 -0.5615
Si -2.1646 -0.7655 -0.6207
H -1.7082 -2.1635 -0.7485
O -1.7695 1.4433 0.9322
C -1.1226 0.1870 0.6428
F 3.2747 -1.3441 -0.7446
H -1.0010 -0.3880 1.5686
H 1.2466 -1.2113 0.8185
H 3.0343 0.4332 0.1229
C 0.2641 0.5757 0.1616
H 0.7115 -1.2735 -0.8704
F 2.4305 0.3929 -1.7696
H -2.5798 1.2722 1.4155
H 0.1592 1.1613 -0.7584
O 0.9206 1.3542 1.1493
C 1.1401 -0.6323 -0.0992
SMILES: O[C@@H]([SiH3])[C@@H](O)CC(F)F